## Computed geometry and vibrations of FC(F)(F)c1cnc(C#C[C@H]2CCCN[C@@H]3CNC[C@H]23)nc1, C15H17F3N4 (isolated molecules, Å, at the energy minimum)

Frequencies (harmonic, cm-1): 6, 11, 18, 26, 28, 67, 99, 131, 161, 168, 194, 227, 246, 282, 296, 319, 356, 387, 397, 403, 416, 429, 451, 477, 500, 528, 535, 554, 589, 607, 625, 627, 663, 726, 737, 784, 810, 821, 825, 847, 862, 890, 919, 940, 969, 976, 978, 1000, 1015, 1036, 1043, 1051, 1055, 1076, 1098, 1120, 1125, 1146, 1171, 1179, 1186, 1189, 1210, 1222, 1232, 1244, 1265, 1279, 1281, 1295, 1297, 1308, 1333, 1341, 1351, 1360, 1367, 1376, 1398, 1402, 1404, 1419, 1421, 1446, 1480, 1481, 1488, 1493, 1503, 1513, 1527, 1589, 1643, 2297, 2947, 2950, 2952, 2969, 3021, 3031, 3054, 3067, 3074, 3078, 3080, 3087, 3115, 3186, 3190, 3543, 3548
Zero-point energy: 8.527 eV
Entropy at 298.15 K (vibrations below 60 cm^-1 counted as 60): 595.2 J/(mol K)
Rotational constants (GHz): 0.798, 0.088, 0.082

39
C15H17F3N4
C -3.29 -1.75 -0.80
F 3.27 6.47 2.24
H 0.23 -1.55 -1.69
C 0.04 -1.89 -0.67
C 2.64 6.43 1.06
C 0.18 1.48 0.29
N 0.05 3.73 0.98
H -0.30 -3.78 -1.69
F 1.77 7.44 1.04
H 3.70 4.13 -0.01
C -0.33 0.39 0.16
H -1.89 -0.59 -1.96
C -0.42 -3.38 -0.67
C 2.66 4.04 0.29
N 2.09 2.85 0.10
C 1.97 5.12 0.82
H 1.93 -3.27 1.60
H 2.17 -2.22 -0.57
C 0.57 -4.08 0.28
N -1.78 -3.59 -0.20
C -2.22 -0.68 -0.92
H -3.68 -1.76 0.22
H -2.47 -3.21 -2.17
H -4.12 -1.49 -1.47
C 0.80 2.75 0.47
C -2.82 -3.16 -1.13
N 1.09 -3.00 1.09
H -1.28 -1.30 0.93
H 1.35 -4.58 -0.31
F 3.57 6.68 0.12
H -1.90 -4.58 -0.01
H 0.04 5.70 1.57
C 0.64 4.91 1.16
C 1.36 -1.95 0.11
H 0.07 -4.83 0.90
H 1.61 -1.01 0.59
C -0.97 -0.91 -0.04
H -3.66 -3.84 -1.04
H -2.66 0.28 -0.65